Bond dissociation enthalpy by substituent, calculated (gas phase, 298.15 K, machine-learned potential, ±2 kJ/mol):

substituent: molecule | product | bond dissociation enthalpy (kJ/mol)
4-chlorophenyl: CC(=O)CCCC(Cl)c1ccc(Cl)cc1 | [CH2]CCC(C)=O + Cl[CH]c1ccc(Cl)cc1 | 323.5
methylthio: CSC(Cl)CCCC(C)=O | CS[CH]Cl + [CH2]CCC(C)=O | 351.0
methyl: CC(=O)CCCC(C)Cl | [CH2]CCC(C)=O + C[CH]Cl | 371.0
carboxymethyl: CC(=O)CCCC(Cl)CC(=O)O | [CH2]CCC(C)=O + O=C(O)C[CH]Cl | 371.1
hydroxy: CC(=O)CCCC(O)Cl | [CH2]CCC(C)=O + O[CH]Cl | 373.5

dimethylamino: CN(C)c1cccc(NC(=O)CS)c1 | CN(C)c1cccc(N[C]=O)c1 + [CH2]S | 341.0
tert-butyl: CC(C)(C)c1cccc(NC(=O)CS)c1 | CC(C)(C)c1cccc(N[C]=O)c1 + [CH2]S | 341.7
hydroxymethyl: O=C(CS)Nc1cccc(CO)c1 | O=[C]Nc1cccc(CO)c1 + [CH2]S | 341.7
carboxy: O=C(CS)Nc1cccc(C(=O)O)c1 | O=[C]Nc1cccc(C(=O)O)c1 + [CH2]S | 343.3
methylsulfonyl: CS(=O)(=O)c1cccc(NC(=O)CS)c1 | CS(=O)(=O)c1cccc(N[C]=O)c1 + [CH2]S | 344.7

dimethylphosphino: CC(OO)P(C)C | CC([O])P(C)C + [OH] | 148.1
silyl: CC([SiH3])OO | CC([O])[SiH3] + [OH] | 153.2
4-chlorophenyl: CC(OO)c1ccc(Cl)cc1 | CC([O])c1ccc(Cl)cc1 + [OH] | 192.3
amino: CC(N)OO | CC(N)[O] + [OH] | 193.2
2-thienyl: CC(OO)c1cccs1 | CC([O])c1cccs1 + [OH] | 196.1